Computed effects of one substituent (gas phase, 298.15 K, ±0.6 kcal/mol)

Bond dissociation enthalpy:

{"substituent": "4-methoxyphenyl", "molecule": "C#CCc1cccnc1-c1ccc(OC)cc1", "product": "C#CCc1[c]ccnc1-c1ccc(OC)cc1 + [H]", "bond_dissociation_enthalpy_kcal_per_mol": 112.0}
{"substituent": "propynyl", "molecule": "C#CCc1cccnc1C#CC", "product": "C#CCc1[c]ccnc1C#CC + [H]", "bond_dissociation_enthalpy_kcal_per_mol": 112.2}
{"substituent": "4-pyridyl", "molecule": "C#CCc1cccnc1-c1ccncc1", "product": "C#CCc1[c]ccnc1-c1ccncc1 + [H]", "bond_dissociation_enthalpy_kcal_per_mol": 112.3}
{"substituent": "H", "molecule": "C#CCc1cccnc1", "product": "C#CCc1[c]ccnc1 + [H]", "bond_dissociation_enthalpy_kcal_per_mol": 112.9}
{"substituent": "formyl", "molecule": "C#CCc1cccnc1C=O", "product": "C#CCc1[c]ccnc1C=O + [H]", "bond_dissociation_enthalpy_kcal_per_mol": 113.3}
{"substituent": "acetamido", "molecule": "C#CCc1cccnc1NC(C)=O", "product": "C#CCc1[c]ccnc1NC(C)=O + [H]", "bond_dissociation_enthalpy_kcal_per_mol": 113.3}

Deprotonation enthalpy:

{"substituent": "nitro", "molecule": "O=C(C[N+](=O)[O-])Nc1cccc(F)c1", "product": "O=C(C[N+](=O)[O-])[N-]c1cccc(F)c1", "deprotonation_enthalpy_kcal_per_mol": 331.1}
{"substituent": "carbamoyl", "molecule": "NC(=O)CC(=O)Nc1cccc(F)c1", "product": "NC(=O)CC(=O)[N-]c1cccc(F)c1", "deprotonation_enthalpy_kcal_per_mol": 335.1}
{"substituent": "acetamido", "molecule": "CC(=O)NCC(=O)Nc1cccc(F)c1", "product": "CC(=O)NCC(=O)[N-]c1cccc(F)c1", "deprotonation_enthalpy_kcal_per_mol": 336.0}
{"substituent": "hydroxymethyl", "molecule": "O=C(CCO)Nc1cccc(F)c1", "product": "O=C(CCO)[N-]c1cccc(F)c1", "deprotonation_enthalpy_kcal_per_mol": 337.0}
{"substituent": "formyl", "molecule": "O=CCC(=O)Nc1cccc(F)c1", "product": "O=CCC(=O)[N-]c1cccc(F)c1", "deprotonation_enthalpy_kcal_per_mol": 337.6}
{"substituent": "methoxycarbonyl", "molecule": "COC(=O)CC(=O)Nc1cccc(F)c1", "product": "COC(=O)CC(=O)[N-]c1cccc(F)c1", "deprotonation_enthalpy_kcal_per_mol": 341.4}
{"substituent": "phenyl", "molecule": "O=C(Cc1ccccc1)Nc1cccc(F)c1", "product": "O=C(Cc1ccccc1)[N-]c1cccc(F)c1", "deprotonation_enthalpy_kcal_per_mol": 342.5}
{"substituent": "methylthio", "molecule": "CSCC(=O)Nc1cccc(F)c1", "product": "CSCC(=O)[N-]c1cccc(F)c1", "deprotonation_enthalpy_kcal_per_mol": 342.8}